A relaxed molecule: calculated positions (Å); atoms in no particular order

atom,x (Å),y (Å),z (Å)
C1,-0.014,-2.427,0.243
C2,1.254,-0.474,-0.634
H3,-1.613,-0.375,1.319
C4,-1.180,0.909,-0.280
H5,0.862,4.199,-0.206
O6,0.012,2.750,-1.310
H7,2.185,-1.020,-0.744
C8,-0.775,-2.988,1.356
H9,0.864,-0.875,1.409
H10,0.911,-2.995,0.121
C11,0.984,0.538,-1.457
C12,0.701,3.128,-0.134
H13,-0.804,1.266,-2.339
H14,1.695,0.825,-2.222
H15,-1.943,-3.821,3.111
H16,1.666,2.624,-0.052
C17,-1.395,-3.424,2.293
H18,-2.098,1.472,-0.166
C19,0.333,-0.937,0.452
H20,0.117,2.909,0.762
C21,-0.274,1.352,-1.388
C22,-0.908,-0.105,0.543
H23,-0.582,-2.533,-0.682

Bonds of each atom but hydrogen, with their lengths:
C1: C8 1.460, H10 1.092, C19 1.544, H23 1.091
C2: H7 1.085, C11 1.332, C19 1.497
C4: H18 1.083, C21 1.498, C22 1.334
O6: C12 1.414, C21 1.429
C8: C1 1.460, C17 1.205
C11: C2 1.332, H14 1.083, C21 1.500
C12: H5 1.085, O6 1.414, H16 1.092, H20 1.092
C17: C8 1.205, H15 1.062
C19: C1 1.544, C2 1.497, H9 1.096, C22 1.497
C21: C4 1.498, O6 1.429, C11 1.500, H13 1.092
C22: H3 1.083, C4 1.334, C19 1.497

Double bonds: C2=C11, C4=C22
Triple bond: C8#C17

SMILES: C#CC[C@@H]1C=C[C@@H](OC)C=C1

Atoms in the order of the SMILES: C17, C8, C1, C19, C22, C4, C21, O6, C12, C11, C2